Distorted molecules: calculated positions (Å), relaxed positions (Å), forces (kcal/mol/Å, ±0.2) and work on the way back, half of force times distance (kcal/mol); atoms in the order of the SMILES, hydrogens last

## CC[C@H](Cl)[N+](=O)[O-]

Positions:
C1 0.445 0.482 1.376
C2 0.276 0.910 -0.130
C3 0.172 -0.400 -0.963
Cl4 0.057 0.000 -2.674
N5 -1.107 -1.091 -0.552
O6 -0.992 -2.230 -0.125
O7 -2.142 -0.457 -0.632
H8 1.239 -0.235 1.579
H9 -0.494 0.057 1.728
H10 0.642 1.380 1.958
H11 -0.440 1.520 -0.310
H12 1.300 1.295 -0.440
H13 0.944 -1.150 -0.837

Relaxed positions:
C1 0.445 0.482 1.376
C2 0.374 0.827 -0.106
C3 0.172 -0.400 -0.963
Cl4 0.057 0.000 -2.674
N5 -1.107 -1.091 -0.552
O6 -0.992 -2.230 -0.125
O7 -2.142 -0.457 -0.632
H8 1.239 -0.235 1.579
H9 -0.494 0.057 1.728
H10 0.642 1.380 1.958
H11 -0.440 1.520 -0.310
H12 1.300 1.295 -0.440
H13 0.944 -1.150 -0.837

Forces:
C1 -20.2 18.9 -14.8
C2 176.8 -137.1 38.9
C3 -18.6 26.8 2.7
Cl4 -0.2 -2.8 -4.5
N5 -1.1 -3.1 -2.2
O6 0.0 -0.1 0.3
O7 0.6 -0.4 0.5
H8 0.5 1.6 -9.5
H9 0.7 -0.6 3.5
H10 0.0 -0.8 2.9
H11 -108.0 89.8 -26.9
H12 -33.1 1.4 4.1
H13 2.6 6.4 5.1

Work:
C1 0.0
C2 14.8
C3 0.0
Cl4 0.0
N5 0.0
O6 0.0
O7 0.0
H8 0.0
H9 0.0
H10 0.0
H11 0.0
H12 0.0
H13 0.0

Sum of the work: 14.8 kcal/mol. Energy above the relaxed shape: 13.6 kcal/mol

## CP(C)CC(=O)NCF

Positions:
C1 1.903 -2.128 -0.750
P2 0.665 -1.206 0.292
C3 -0.868 -1.932 -0.371
C4 0.711 0.353 -0.701
C5 -0.341 1.368 -0.320
O6 -1.093 1.849 -1.099
N7 -0.453 1.556 1.061
C8 -1.388 2.534 1.555
F9 -0.718 3.738 1.744
H10 1.961 -3.224 -0.369
H11 2.941 -1.736 -0.531
H12 1.692 -2.138 -1.776
H13 -0.976 -2.963 -0.023
H14 -0.844 -1.909 -1.465
H15 -1.735 -1.336 -0.077
H16 0.633 0.164 -1.791
H17 1.657 0.853 -0.520
H18 0.165 1.062 1.638
H19 -1.718 2.238 2.550
H20 -2.134 2.732 0.853

Relaxed positions:
C1 1.918 -2.145 -0.704
P2 0.685 -1.204 0.274
C3 -0.865 -1.920 -0.392
C4 0.710 0.369 -0.703
C5 -0.379 1.338 -0.305
O6 -1.116 1.867 -1.110
N7 -0.484 1.557 1.048
C8 -1.343 2.547 1.578
F9 -0.670 3.750 1.752
H10 1.930 -3.179 -0.362
H11 2.910 -1.726 -0.543
H12 1.689 -2.126 -1.770
H13 -0.984 -2.939 -0.023
H14 -0.867 -1.932 -1.484
H15 -1.716 -1.334 -0.046
H16 0.603 0.178 -1.771
H17 1.678 0.846 -0.530
H18 0.161 1.087 1.659
H19 -1.707 2.247 2.556
H20 -2.152 2.720 0.876

Forces:
C1 33.1 -35.0 71.1
P2 15.5 -4.2 -9.2
C3 -5.5 1.9 -9.4
C4 -0.5 8.8 -13.9
C5 16.3 -41.2 47.7
O6 -28.8 29.3 -33.6
N7 -38.0 28.7 -40.6
C8 58.3 -15.1 32.1
F9 0.4 7.2 1.1
H10 -6.6 39.7 -15.2
H11 -26.5 -4.5 -10.0
H12 -7.2 3.2 -34.3
H13 -1.6 4.9 -0.7
H14 0.4 -4.1 1.1
H15 1.5 -3.6 4.8
H16 -1.0 1.5 14.1
H17 10.0 -3.4 0.8
H18 15.9 -10.3 22.9
H19 -7.3 -1.4 -5.5
H20 -28.3 -2.6 -23.3

Work:
C1 2.2
P2 0.2
C3 0.1
C4 0.1
C5 0.7
O6 0.8
N7 0.9
C8 1.6
F9 0.1
H10 0.9
H11 0.4
H12 -0.1
H13 0.1
H14 0.0
H15 0.1
H16 0.2
H17 0.1
H18 0.1
H19 -0.1
H20 0.0

Sum of the work: 8.4 kcal/mol. Energy above the relaxed shape: 8.5 kcal/mol

## COC(=O)/C=C\COC(C)=O

Positions:
C1 -2.561 -1.069 3.616
O2 -2.364 -0.138 2.534
C3 -1.305 -0.292 1.626
O4 -0.312 -1.265 1.931
C5 -1.394 0.711 0.694
C6 -0.312 0.784 -0.187
C7 1.074 -0.023 -0.299
O8 1.937 0.463 -1.187
C9 1.569 0.226 -2.461
C10 2.665 0.654 -3.522
O11 0.511 -0.325 -2.794
H12 -3.473 -0.787 4.087
H13 -2.530 -2.194 2.972
H14 -1.746 -0.915 4.273
H15 -2.100 1.432 0.623
H16 -0.438 1.593 -1.071
H17 1.523 -0.130 0.687
H18 0.543 -1.024 -0.418
H19 3.681 0.211 -3.190
H20 2.906 1.553 -3.211
H21 2.348 0.358 -4.446

Relaxed positions:
C1 -2.546 -1.103 3.513
O2 -2.448 -0.157 2.443
C3 -1.335 -0.273 1.701
O4 -0.480 -1.103 1.908
C5 -1.305 0.733 0.627
C6 -0.290 0.820 -0.238
C7 0.932 -0.046 -0.251
O8 1.887 0.438 -1.208
C9 1.591 0.173 -2.494
C10 2.675 0.662 -3.407
O11 0.582 -0.387 -2.839
H12 -3.470 -0.865 4.027
H13 -2.575 -2.115 3.117
H14 -1.695 -1.006 4.182
H15 -2.148 1.403 0.558
H16 -0.334 1.580 -1.007
H17 1.447 -0.021 0.704
H18 0.673 -1.078 -0.476
H19 3.599 0.131 -3.187
H20 2.854 1.721 -3.234
H21 2.383 0.491 -4.437

Forces:
C1 24.3 -62.8 -90.8
O2 18.8 3.1 -34.0
C3 56.7 -141.7 165.3
O4 -125.6 126.0 -56.8
C5 133.2 -24.1 -85.8
C6 0.8 54.5 -39.4
C7 -133.2 -36.3 89.1
O8 24.9 12.9 -53.7
C9 -11.4 -33.8 -69.4
C10 9.9 -111.9 108.6
O11 50.6 31.8 24.6
H12 -18.1 -4.3 0.1
H13 -5.5 69.0 63.7
H14 19.5 -13.9 17.3
H15 -55.9 35.9 1.4
H16 9.9 -40.8 50.0
H17 2.5 9.3 -1.4
H18 38.0 12.4 -17.7
H19 -39.8 -7.6 -17.6
H20 12.5 122.7 1.6
H21 -12.2 -0.2 -55.1

Work:
C1 5.9
O2 0.7
C3 4.0
O4 21.4
C5 8.5
C6 2.0
C7 12.0
O8 -0.2
C9 1.9
C10 5.8
O11 0.3
H12 0.1
H13 7.5
H14 0.3
H15 0.8
H16 2.4
H17 0.4
H18 2.6
H19 1.9
H20 10.0
H21 -0.5

Sum of the work: 88.0 kcal/mol. Energy above the relaxed shape: 96.6 kcal/mol

## C#C[SiH2]Cc1ccc(C(F)(F)F)cc1

Positions:
C1 -2.599 2.170 2.043
C2 -2.686 1.662 0.923
Si3 -2.838 1.024 -0.735
C4 -1.164 1.214 -1.595
C5 -0.094 0.347 -0.889
C6 0.665 0.908 0.140
C7 1.616 0.140 0.770
C8 1.832 -1.179 0.446
C9 2.875 -2.007 1.117
F10 3.078 -1.531 2.355
F11 4.085 -1.891 0.485
F12 2.550 -3.289 1.168
C13 1.089 -1.764 -0.591
C14 0.091 -0.976 -1.269
H15 -2.477 2.570 3.041
H16 -3.825 1.769 -1.502
H17 -3.223 -0.372 -0.666
H18 -1.268 0.812 -2.623
H19 -0.851 2.192 -1.636
H20 0.529 1.938 0.424
H21 2.184 0.598 1.553
H22 1.197 -2.787 -0.869
H23 -0.521 -1.439 -1.993

Relaxed positions:
C1 -2.583 2.175 2.036
C2 -2.698 1.706 0.923
Si3 -2.827 1.013 -0.758
C4 -1.162 1.155 -1.612
C5 -0.107 0.348 -0.913
C6 0.651 0.902 0.119
C7 1.600 0.145 0.790
C8 1.798 -1.186 0.439
C9 2.858 -1.991 1.125
F10 3.063 -1.585 2.382
F11 4.039 -1.900 0.492
F12 2.548 -3.292 1.171
C13 1.048 -1.756 -0.584
C14 0.101 -0.991 -1.250
H15 -2.486 2.581 3.013
H16 -3.851 1.765 -1.506
H17 -3.219 -0.404 -0.665
H18 -1.282 0.817 -2.643
H19 -0.884 2.210 -1.646
H20 0.492 1.934 0.401
H21 2.181 0.584 1.589
H22 1.201 -2.790 -0.855
H23 -0.483 -1.438 -2.044

Forces:
C1 1.7 -13.3 -21.9
C2 0.4 28.1 57.5
Si3 15.2 1.8 -20.8
C4 -3.8 -82.5 4.0
C5 -23.7 22.9 -15.7
C6 -2.6 -9.4 -13.0
C7 6.8 13.7 16.1
C8 -13.9 -28.3 -34.3
C9 15.8 31.0 -2.8
F10 2.3 -13.4 4.0
F11 -17.9 -10.0 7.1
F12 6.1 -2.2 3.5
C13 -31.0 40.0 -7.7
C14 45.7 -14.3 46.3
H15 -3.0 -5.2 -14.9
H16 -7.9 4.8 -1.5
H17 -1.7 -10.5 -0.8
H18 -1.1 9.1 8.8
H19 13.4 53.1 -2.8
H20 -1.8 1.7 0.7
H21 6.8 0.9 7.3
H22 5.2 -11.3 -0.8
H23 -11.1 -6.8 -18.2

Work:
C1 0.1
C2 0.6
Si3 0.3
C4 2.4
C5 0.4
C6 0.2
C7 0.1
C8 0.5
C9 0.1
F10 0.4
F11 0.5
F12 0.0
C13 0.8
C14 0.8
H15 0.2
H16 0.1
H17 0.2
H18 -0.1
H19 0.3
H20 0.0
H21 0.1
H22 0.0
H23 0.2

Sum of the work: 8.1 kcal/mol. Energy above the relaxed shape: 8.1 kcal/mol

## CC#C[C@H](O)/C=C\C#N

Positions:
C1 2.122 -1.225 2.113
C2 1.161 -0.810 1.244
C3 0.317 -0.644 0.492
C4 -0.944 -0.378 -0.642
O5 -1.275 -1.526 -1.380
C6 -0.435 0.672 -1.598
C7 -0.728 2.006 -1.640
C8 -1.688 2.393 -0.746
N9 -2.622 2.784 -0.051
H10 1.757 -1.676 3.062
H11 2.894 -2.072 1.791
H12 2.631 -0.377 2.410
H13 -1.780 0.007 0.184
H14 -1.321 -2.297 -0.768
H15 0.345 0.357 -2.312
H16 -0.372 2.491 -2.523

Relaxed positions:
C1 2.109 -1.248 2.186
C2 1.068 -0.930 1.215
C3 0.208 -0.661 0.413
C4 -0.843 -0.353 -0.564
O5 -1.206 -1.495 -1.329
C6 -0.351 0.669 -1.545
C7 -0.784 1.931 -1.610
C8 -1.790 2.448 -0.732
N9 -2.602 2.879 -0.027
H10 1.674 -1.667 3.091
H11 2.809 -1.972 1.773
H12 2.664 -0.352 2.455
H13 -1.714 0.042 -0.034
H14 -1.275 -2.240 -0.728
H15 0.411 0.328 -2.231
H16 -0.379 2.623 -2.333

Forces:
C1 76.9 -93.4 66.0
C2 62.4 -34.6 53.4
C3 -193.1 41.7 -186.7
C4 27.9 12.6 104.0
O5 3.2 -7.7 25.8
C6 19.4 8.7 -8.5
C7 20.7 -82.3 -17.7
C8 -146.6 88.9 96.9
N9 107.2 -46.2 -72.8
H10 -7.3 9.7 -14.2
H11 -36.9 46.8 -0.8
H12 40.5 35.1 18.3
H13 38.8 -19.7 -62.4
H14 0.7 23.8 -15.0
H15 -15.5 -7.2 9.0
H16 1.7 23.7 4.6

Work:
C1 3.0
C2 -1.6
C3 17.5
C4 5.6
O5 0.6
C6 0.6
C7 2.2
C8 10.6
N9 -2.0
H10 0.1
H11 3.9
H12 1.5
H13 7.7
H14 0.4
H15 0.0
H16 2.0

Sum of the work: 52.3 kcal/mol. Energy above the relaxed shape: 55.4 kcal/mol

## C=C[C@H]1CCC=C[C@@H]1C(F)(F)F

Positions:
C1 2.136 -1.389 0.100
C2 0.874 -1.671 0.417
C3 -0.363 -0.925 -0.004
C4 -1.005 -0.267 1.227
C5 -0.111 0.827 1.797
C6 0.393 1.741 0.724
C7 0.390 1.431 -0.573
C8 -0.090 0.109 -1.105
C9 -1.293 0.304 -2.007
F10 -1.648 -0.842 -2.605
F11 -0.999 1.271 -3.080
F12 -2.374 0.754 -1.359
H13 2.947 -1.993 0.480
H14 2.403 -0.553 -0.533
H15 0.683 -2.511 1.079
H16 -1.065 -1.666 -0.394
H17 -1.965 0.160 0.943
H18 -1.197 -1.030 1.983
H19 0.746 0.385 2.315
H20 -0.656 1.404 2.544
H21 0.795 2.700 1.029
H22 0.762 2.143 -1.298
H23 0.666 -0.295 -1.782

Relaxed positions:
C1 2.136 -1.389 0.100
C2 0.874 -1.671 0.417
C3 -0.363 -0.925 -0.004
C4 -1.005 -0.267 1.227
C5 -0.111 0.827 1.797
C6 0.393 1.741 0.724
C7 0.390 1.431 -0.573
C8 -0.090 0.109 -1.105
C9 -1.293 0.304 -2.007
F10 -1.648 -0.842 -2.605
F11 -1.025 1.183 -2.982
F12 -2.374 0.754 -1.359
H13 2.947 -1.993 0.480
H14 2.403 -0.553 -0.533
H15 0.683 -2.511 1.079
H16 -1.065 -1.666 -0.394
H17 -1.965 0.160 0.943
H18 -1.197 -1.030 1.983
H19 0.746 0.385 2.315
H20 -0.656 1.404 2.544
H21 0.795 2.700 1.029
H22 0.762 2.143 -1.298
H23 0.666 -0.295 -1.782

Forces:
C1 1.3 0.9 -0.8
C2 -0.2 -0.5 0.0
C3 -2.1 -0.3 0.4
C4 0.7 0.2 0.2
C5 0.0 -0.4 -0.2
C6 0.1 0.0 -0.2
C7 0.5 1.3 0.5
C8 2.0 6.7 -7.3
C9 0.4 27.5 -35.6
F10 4.6 15.3 -1.4
F11 -16.3 -51.6 56.8
F12 10.8 2.0 -11.9
H13 -0.2 0.1 0.0
H14 -0.3 -0.7 0.4
H15 -0.4 0.4 -0.3
H16 -0.1 -0.3 -0.1
H17 -0.4 0.1 0.0
H18 0.0 0.0 -0.2
H19 0.1 -0.2 0.1
H20 -0.3 0.2 0.3
H21 -0.3 -0.4 -0.2
H22 -0.4 -0.5 -0.3
H23 0.4 0.1 0.0

Work:
C1 0.0
C2 0.0
C3 0.0
C4 0.0
C5 0.0
C6 0.0
C7 0.0
C8 0.0
C9 0.0
F10 0.0
F11 5.3
F12 0.0
H13 0.0
H14 0.0
H15 0.0
H16 0.0
H17 0.0
H18 0.0
H19 0.0
H20 0.0
H21 0.0
H22 0.0
H23 0.0

Sum of the work: 5.3 kcal/mol. Energy above the relaxed shape: 6.0 kcal/mol